**Computed conformers of C[C@H]1CC[C@H](C(=O)OCCN)CN1 (gas phase, atoms numbered as in the SMILES, hydrogens last, machine-learned potential, ±0.1 kcal/mol)**

conformer	shape	energy above the lowest (kcal/mol)
1	C4-C5-C6-O7 -101°; C5-C6-O8-C9 -178°; C6-O8-C9-C10 -86°; O8-C9-C10-N11 -63°; C9-C10-N11-H27 61°; C1 on C2 equatorial; C6 on C5 equatorial	0.00
2	C4-C5-C6-O7 -118°; C5-C6-O8-C9 -180°; C6-O8-C9-C10 -85°; O8-C9-C10-N11 -178°; C9-C10-N11-H27 -62°; C1 on C2 equatorial; C6 on C5 equatorial	0.57
3	C4-C5-C6-O7 134°; C5-C6-O8-C9 -177°; C6-O8-C9-C10 86°; O8-C9-C10-N11 62°; C9-C10-N11-H27 -61°; C1 on C2 equatorial; C6 on C5 equatorial	0.86
4	C4-C5-C6-O7 -112°; C5-C6-O8-C9 -177°; C6-O8-C9-C10 81°; O8-C9-C10-N11 172°; C9-C10-N11-H27 165°; C1 on C2 equatorial; C6 on C5 equatorial	0.95
5	C4-C5-C6-O7 -16°; C5-C6-O8-C9 175°; C6-O8-C9-C10 -78°; O8-C9-C10-N11 -59°; C9-C10-N11-H27 175°; C1 on C2 equatorial; C6 on C5 equatorial	1.05